**Computed conformers (isolated molecules, atoms numbered as in the SMILES, hydrogens last, from a machine-learned potential, ±0.1 kcal/mol)**

O=C[C@H](COC(F)(F)F)OC(F)(F)F

{"conformer": "1", "shape": "O1-C2-C3-C4 -45°; C2-C3-C4-O5 168°; C3-C4-O5-C6 169°; C4-O5-C6-F7 178°; C2-C3-O10-C11 -100°", "relative_energy_kcal_per_mol": 0.00}
{"conformer": "2", "shape": "O1-C2-C3-C4 -45°; C2-C3-C4-O5 168°; C3-C4-O5-C6 179°; C4-O5-C6-F7 -180°; C2-C3-O10-C11 -101°", "relative_energy_kcal_per_mol": 0.01}
{"conformer": "3", "shape": "O1-C2-C3-C4 -37°; C2-C3-C4-O5 156°; C3-C4-O5-C6 179°; C4-O5-C6-F7 -60°; C2-C3-O10-C11 -163°", "relative_energy_kcal_per_mol": 1.43}
{"conformer": "4", "shape": "O1-C2-C3-C4 -6°; C2-C3-C4-O5 78°; C3-C4-O5-C6 -172°; C4-O5-C6-F7 61°; C2-C3-O10-C11 -132°", "relative_energy_kcal_per_mol": 1.69}
{"conformer": "5", "shape": "O1-C2-C3-C4 -4°; C2-C3-C4-O5 79°; C3-C4-O5-C6 -165°; C4-O5-C6-F7 63°; C2-C3-O10-C11 -130°", "relative_energy_kcal_per_mol": 1.70}

N#C/C=C/OCC1CCC1

{"conformer": "1", "shape": "C3-C4-O5-C6 0°; C4-O5-C6-C7 180°; O5-C6-C7-C8 -54°", "relative_energy_kcal_per_mol": 0.00}
{"conformer": "2", "shape": "C3-C4-O5-C6 0°; C4-O5-C6-C7 179°; O5-C6-C7-C8 -173°", "relative_energy_kcal_per_mol": 0.04}
{"conformer": "3", "shape": "C3-C4-O5-C6 0°; C4-O5-C6-C7 180°; O5-C6-C7-C8 51°", "relative_energy_kcal_per_mol": 0.85}
{"conformer": "4", "shape": "C3-C4-O5-C6 -1°; C4-O5-C6-C7 -80°; O5-C6-C7-C8 -65°", "relative_energy_kcal_per_mol": 1.11}
{"conformer": "5", "shape": "C3-C4-O5-C6 -170°; C4-O5-C6-C7 78°; O5-C6-C7-C8 170°", "relative_energy_kcal_per_mol": 1.71}

N#C/C=C\OCC1CCC1

{"conformer": "1", "shape": "C3-C4-O5-C6 0°; C4-O5-C6-C7 -180°; O5-C6-C7-C8 70°", "relative_energy_kcal_per_mol": 0.00}
{"conformer": "2", "shape": "C3-C4-O5-C6 175°; C4-O5-C6-C7 174°; O5-C6-C7-C8 51°", "relative_energy_kcal_per_mol": 0.28}
{"conformer": "3", "shape": "C3-C4-O5-C6 -1°; C4-O5-C6-C7 -180°; O5-C6-C7-C8 -72°", "relative_energy_kcal_per_mol": 0.28}
{"conformer": "4", "shape": "C3-C4-O5-C6 177°; C4-O5-C6-C7 174°; O5-C6-C7-C8 -174°", "relative_energy_kcal_per_mol": 0.66}
{"conformer": "5", "shape": "C3-C4-O5-C6 168°; C4-O5-C6-C7 -82°; O5-C6-C7-C8 75°", "relative_energy_kcal_per_mol": 0.68}

N#CC[C@](N)(O)CCF

{"conformer": "1", "shape": "C2-C3-C4-N5 65°; C3-C4-N5-H12 -172°; C3-C4-O6-H14 62°; C3-C4-C7-C8 -60°; C4-C7-C8-F9 74°", "relative_energy_kcal_per_mol": 0.00}
{"conformer": "2", "shape": "C2-C3-C4-N5 -63°; C3-C4-N5-H12 50°; C3-C4-O6-H14 80°; C3-C4-C7-C8 65°; C4-C7-C8-F9 -72°", "relative_energy_kcal_per_mol": 1.00}
{"conformer": "3", "shape": "C2-C3-C4-N5 -174°; C3-C4-N5-H12 -174°; C3-C4-O6-H14 -166°; C3-C4-C7-C8 -168°; C4-C7-C8-F9 -53°", "relative_energy_kcal_per_mol": 1.18}
{"conformer": "4", "shape": "C2-C3-C4-N5 52°; C3-C4-N5-H12 174°; C3-C4-O6-H14 160°; C3-C4-C7-C8 60°; C4-C7-C8-F9 -76°", "relative_energy_kcal_per_mol": 2.03}
{"conformer": "5", "shape": "C2-C3-C4-N5 53°; C3-C4-N5-H12 -61°; C3-C4-O6-H14 -170°; C3-C4-C7-C8 -178°; C4-C7-C8-F9 -62°", "relative_energy_kcal_per_mol": 2.12}